Relaxed molecules, computed positions (Å). Atoms in no particular order

{"atoms": ["H", "Si", "H", "C", "H", "H", "H", "C", "H", "H", "C", "H", "H", "H", "H", "C", "C", "H"],
 "positions": [[0.873, 0.038, -2.71], [0.511, 2.121, -1.275], [1.754, -0.839, 1.174], [-1.703, -0.717, 0.918], [1.624, 2.691, -0.486], [-2.516, -1.29, 1.361], [1.057, -1.676, -1.094], [0.905, -0.653, -0.756], [-1.807, 0.32, 1.238], [-0.734, 2.316, -0.503], [-0.348, -1.273, 1.333], [0.4, 2.873, -2.54], [0.722, 0.569, 0.992], [-0.261, -1.256, 2.42], [-0.266, -2.32, 1.03], [0.794, 0.324, -1.666], [0.819, -0.488, 0.73], [-1.823, -0.741, -0.165]]}

SMILES: CCC/C=C\[SiH3]


{"atoms": ["H", "H", "H", "C", "H", "H", "N", "H", "H", "C", "C", "C", "C", "H", "H", "H", "C", "H", "C", "H", "H", "C", "C", "C"],
 "positions": [[1.175, 1.317, -0.3], [1.136, -1.442, 0.785], [-3.068, -1.014, 2.279], [1.194, -0.552, -2.392], [1.008, -2.418, -1.343], [1.985, 0.169, -2.612], [-2.525, 0.925, 2.694], [-1.799, 2.83, 2.936], [2.681, -1.911, -1.511], [-0.494, 0.584, 0.761], [0.038, 0.148, -1.688], [1.532, -0.797, 0.002], [1.67, -1.55, -1.336], [-0.821, -0.527, -1.638], [0.905, -1.027, -3.329], [-1.325, -1.402, 0.58], [-0.655, 1.782, 1.45], [0.006, 2.617, 1.26], [0.581, 0.401, -0.271], [2.497, -0.432, 0.351], [-0.29, 1.065, -2.175], [-1.67, 1.902, 2.393], [-1.389, -0.44, 1.073], [-2.37, -0.225, 2.029]]}

SMILES: c1cc(C2CCCC2)ccn1


{"atoms": ["H", "C", "H", "H", "C", "H", "N", "H", "O", "C", "H", "C", "H", "C", "N", "O", "C", "H", "H", "O", "C", "H", "H", "H"],
 "positions": [[1.233, 1.678, 2.048], [-0.14, -2.592, -2.117], [-2.619, 1.381, -0.916], [0.892, -2.802, -2.396], [0.24, 1.766, 0.171], [-0.305, -2.961, -1.107], [-1.698, 1.428, -0.513], [1.866, -1.095, 2.527], [-1.72, 2.798, 1.409], [1.025, 1.006, 1.209], [1.981, 0.662, 0.798], [-0.391, 1.006, -1.03], [-0.795, -3.105, -2.813], [-1.207, 2.135, 0.549], [-0.158, -0.401, -1.08], [0.266, -0.1, 1.659], [-0.378, -1.107, -2.228], [0.234, -1.557, 3.061], [0.807, 2.643, -0.14], [-0.699, -0.572, -3.274], [0.868, -0.724, 2.776], [0.947, -0.025, 3.611], [-0.083, -0.878, -0.196], [-0.168, 1.417, -2.01]]}

SMILES: COC[C@@H]1C(=O)N[C@@H]1NC(C)=O